# Bond lengths and angles, calculated (isolated molecules, atoms numbered as in the SMILES, hydrogens last)

## C=C/C=C(/C(=O)CCl)[Si](C)(C)C

| bond | length (Å) |
| --- | --- |
| C1=C2 | 1.340 |
| C2-C3 | 1.452 |
| C3=C4 | 1.351 |
| C4-C5 | 1.488 |
| C5=O6 | 1.214 |
| C5-C7 | 1.519 |
| C7-Cl8 | 1.784 |
| C4-Si9 | 1.895 |
| Si9-C10 | 1.862 |
| Si9-C11 | 1.866 |
| Si9-C12 | 1.870 |

| angle | value (degrees) |
| --- | --- |
| C1-C2-C3 | 122.3 |
| C2-C3-C4 | 126.2 |
| C3-C4-C5 | 116.9 |
| C3-C4-Si9 | 125.9 |
| C5-C4-Si9 | 117.1 |
| C4-C5-O6 | 121.6 |
| C4-C5-C7 | 119.0 |
| O6-C5-C7 | 119.4 |
| C5-C7-Cl8 | 109.0 |
| C4-Si9-C10 | 108.8 |
| C4-Si9-C11 | 109.9 |
| C4-Si9-C12 | 108.5 |
| C10-Si9-C11 | 110.6 |
| C10-Si9-C12 | 107.8 |

## c1cc(COc2nnn[nH]2)co1

| bond | length (Å) |
| --- | --- |
| C1:C2 | 1.353 |
| C2:C3 | 1.436 |
| C3-C4 | 1.483 |
| C4-O5 | 1.456 |
| O5-C6 | 1.321 |
| C6:N7 | 1.310 |
| N7:N8 | 1.368 |
| N8:N9 | 1.282 |
| N9:N10 | 1.354 |
| C3:C11 | 1.358 |
| C11:O12 | 1.353 |
| O12:C1 | 1.361 |
| N10:C6 | 1.340 |

| angle | value (degrees) |
| --- | --- |
| C2-C1-O12 | 110.6 |
| C1-C2-C3 | 106.0 |
| C2-C3-C4 | 127.5 |
| C2-C3-C11 | 105.8 |
| C4-C3-C11 | 126.6 |
| C3-C4-O5 | 111.7 |
| C4-O5-C6 | 114.0 |
| O5-C6-N7 | 129.3 |
| O5-C6-N10 | 121.4 |
| N7-C6-N10 | 109.3 |
| C6-N7-N8 | 105.0 |
| N7-N8-N9 | 111.6 |
| N8-N9-N10 | 106.1 |
| N9-N10-C6 | 108.1 |

## C=C(C)N(C#N)C(=O)O

| bond | length (Å) |
| --- | --- |
| C1=C2 | 1.330 |
| C2-C3 | 1.495 |
| C2-N4 | 1.442 |
| N4-C5 | 1.350 |
| C5#N6 | 1.158 |
| N4-C7 | 1.396 |
| C7=O8 | 1.198 |
| C7-O9 | 1.340 |

| angle | value (degrees) |
| --- | --- |
| C1-C2-C3 | 124.2 |
| C1-C2-N4 | 122.1 |
| C3-C2-N4 | 113.6 |
| C2-N4-C5 | 117.6 |
| C2-N4-C7 | 123.9 |
| C5-N4-C7 | 118.6 |
| N4-C5-N6 | 177.2 |
| N4-C7-O8 | 125.2 |
| N4-C7-O9 | 109.9 |
| O8-C7-O9 | 124.9 |

## CC(=O)N/C=C/C(C)(C)C

| bond | length (Å) |
| --- | --- |
| C1-C2 | 1.508 |
| C2=O3 | 1.215 |
| C2-N4 | 1.369 |
| N4-C5 | 1.397 |
| C5=C6 | 1.334 |
| C6-C7 | 1.506 |
| C7-C8 | 1.532 |
| C7-C9 | 1.531 |
| C7-C10 | 1.524 |

| angle | value (degrees) |
| --- | --- |
| C1-C2-O3 | 122.4 |
| C1-C2-N4 | 115.1 |
| O3-C2-N4 | 122.5 |
| C2-N4-C5 | 122.7 |
| N4-C5-C6 | 123.3 |
| C5-C6-C7 | 126.0 |
| C6-C7-C8 | 108.4 |
| C6-C7-C9 | 108.7 |
| C6-C7-C10 | 112.2 |
| C8-C7-C9 | 108.9 |
| C8-C7-C10 | 109.3 |
| C9-C7-C10 | 109.3 |